Reaction enthalpies from bond strengths (computed, gas phase, 298.15 K, bond dissociation enthalpies in kJ/mol, ±3 kJ/mol)

CC1CCC(C(C)C)C(C)(C(=O)NC#N)CC1 + chlorine (ClCl) -> CC(C)C1CCC(C)C(Cl)CC1(C)C(=O)NC#N + hydrogen chloride (Cl): ΔH -121.9 kJ/mol
  broken: C-H in CC1CCC(C(C)C)C(C)(C(=O)NC#N)CC1 406.6, Cl-Cl in chlorine (ClCl) 242.0
  formed: C-Cl in CC(C)C1CCC(C)C(Cl)CC1(C)C(=O)NC#N 339.4, H-Cl in hydrogen chloride (Cl) 431.1